Computed electron affinities of radicals (gas phase, 298.15 K, from a machine-learned potential, ±2 kJ/mol)

radical: anion; electron affinity (kJ/mol)
- [CH2]C(=O)Nc1ncccc1C(C)(C)C: [CH2-]C(=O)Nc1ncccc1C(C)(C)C; 191.8
- CC(=O)[N]c1ncccc1C(C)(C)C: CC(=O)[N-]c1ncccc1C(C)(C)C; 263.7